Effects of one substituent (calculated, isolated molecules, 298.15 K, ±0.5 kcal/mol)

Bond dissociation enthalpy:

substituent: molecule, product, bond dissociation enthalpy (kcal/mol)
- methylthio: CSCCCO[N+](=O)[O-], CS[CH]CCO[N+](=O)[O-] + [H], 92.9
- carboxy: O=C(O)CCCO[N+](=O)[O-], O=C(O)[CH]CCO[N+](=O)[O-] + [H], 95.4
- hydroxy: O=[N+]([O-])OCCCO, O=[N+]([O-])OCC[CH]O + [H], 95.4
- methoxy: COCCCO[N+](=O)[O-], CO[CH]CCO[N+](=O)[O-] + [H], 95.7
- chloro: O=[N+]([O-])OCCCCl, O=[N+]([O-])OCC[CH]Cl + [H], 98.1
- acetoxy: CC(=O)OCCCO[N+](=O)[O-], CC(=O)O[CH]CCO[N+](=O)[O-] + [H], 98.8
- tert-butyl: CC(C)(C)CCCO[N+](=O)[O-], CC(C)(C)[CH]CCO[N+](=O)[O-] + [H], 99.6
- H: CCCO[N+](=O)[O-], [CH2]CCO[N+](=O)[O-] + [H], 102.0

substituent: molecule, product, bond dissociation enthalpy (kcal/mol)
- dimethylamino: CN(C)CNC(=O)C(N)S, CN(C)CN[C]=O + N[CH]S, 78.1
- aminomethyl: NCCNC(=O)C(N)S, NCCN[C]=O + N[CH]S, 78.7
- methoxy: COCNC(=O)C(N)S, COCN[C]=O + N[CH]S, 79.0
- vinyl: C=CCNC(=O)C(N)S, C=CCN[C]=O + N[CH]S, 79.1
- cyclopropyl: NC(S)C(=O)NCC1CC1, N[CH]S + O=[C]NCC1CC1, 79.2
- amino: NCNC(=O)C(N)S, NCN[C]=O + N[CH]S, 79.2
- ethyl: CCCNC(=O)C(N)S, CCCN[C]=O + N[CH]S, 79.2
- methyl: CCNC(=O)C(N)S, CCN[C]=O + N[CH]S, 79.3
- H: CNC(=O)C(N)S, CN[C]=O + N[CH]S, 79.3
- acetoxy: CC(=O)OCNC(=O)C(N)S, CC(=O)OCN[C]=O + N[CH]S, 79.3
- acetyl: CC(=O)CNC(=O)C(N)S, CC(=O)CN[C]=O + N[CH]S, 79.3
- isopropyl: CC(C)CNC(=O)C(N)S, CC(C)CN[C]=O + N[CH]S, 79.4
- ethynyl: C#CCNC(=O)C(N)S, C#CCN[C]=O + N[CH]S, 79.4
- methylthio: CSCNC(=O)C(N)S, CSCN[C]=O + N[CH]S, 79.4
- methoxycarbonyl: COC(=O)CNC(=O)C(N)S, COC(=O)CN[C]=O + N[CH]S, 79.4
- fluoro: NC(S)C(=O)NCF, N[CH]S + O=[C]NCF, 79.4
- tert-butyl: CC(C)(C)CNC(=O)C(N)S, CC(C)(C)CN[C]=O + N[CH]S, 79.4
- phenyl: NC(S)C(=O)NCc1ccccc1, N[CH]S + O=[C]NCc1ccccc1, 79.5
- formyl: NC(S)C(=O)NCC=O, N[CH]S + O=[C]NCC=O, 79.5
- 2-thienyl: NC(S)C(=O)NCc1cccs1, N[CH]S + O=[C]NCc1cccs1, 79.6
- carboxy: NC(S)C(=O)NCC(=O)O, N[CH]S + O=[C]NCC(=O)O, 79.6
- acetamido: CC(=O)NCNC(=O)C(N)S, CC(=O)NCN[C]=O + N[CH]S, 79.6
- hydroxymethyl: NC(S)C(=O)NCCO, N[CH]S + O=[C]NCCO, 80.1
- hydroxy: NC(S)C(=O)NCO, N[CH]S + O=[C]NCO, 80.2
- chloro: NC(S)C(=O)NCCl, N[CH]S + O=[C]NCCl, 80.3
- mercapto: NC(S)C(=O)NCS, N[CH]S + O=[C]NCS, 80.3
- carbamoyl: NC(=O)CNC(=O)C(N)S, NC(=O)CN[C]=O + N[CH]S, 80.3
- trifluoromethyl: NC(S)C(=O)NCC(F)(F)F, N[CH]S + O=[C]NCC(F)(F)F, 80.4
- bromo: NC(S)C(=O)NCBr, N[CH]S + O=[C]NCBr, 80.4
- benzyl: NC(S)C(=O)NCCc1ccccc1, N[CH]S + O=[C]NCCc1ccccc1, 80.4
- cyano: N#CCNC(=O)C(N)S, N#CCN[C]=O + N[CH]S, 80.5
- methylsulfonyl: CS(=O)(=O)CNC(=O)C(N)S, CS(=O)(=O)CN[C]=O + N[CH]S, 81.1
- nitro: NC(S)C(=O)NC[N+](=O)[O-], N[CH]S + O=[C]NC[N+](=O)[O-], 81.6

Proton affinity:

substituent: molecule, product, proton affinity (kcal/mol)
- cyano: CCc1ncccc1C#N, CCc1[nH+]cccc1C#N, 216.0
- bromo: CCc1ncccc1Br, CCc1[nH+]cccc1Br, 223.8
- H: CCc1ccccn1, CCc1cccc[nH+]1, 227.3
- hydroxy: CCc1ncccc1O, CCc1[nH+]cccc1O, 229.1
- vinyl: C=Cc1cccnc1CC, C=Cc1ccc[nH+]c1CC, 230.2
- hydroxymethyl: CCc1ncccc1CO, CCc1[nH+]cccc1CO, 230.2
- ethyl: CCc1cccnc1CC, CCc1ccc[nH+]c1CC, 231.8
- methylthio: CCc1ncccc1SC, CCc1[nH+]cccc1SC, 232.2
- isopropyl: CCc1ncccc1C(C)C, CCc1[nH+]cccc1C(C)C, 232.3
- tert-butyl: CCc1ncccc1C(C)(C)C, CCc1[nH+]cccc1C(C)(C)C, 232.6
- aminomethyl: CCc1ncccc1CN, CCc1[nH+]cccc1CN, 232.8